## Computed geometry of C=C(C)CC(=O)NCc1ccc(Cl)cc1, C12H14ClNO (isolated molecules, Å, at the energy minimum)

Rotational constants (GHz): 0.914, 0.267, 0.246

29
C12H14ClNO
C -0.7527 1.5135 1.4061
H 1.5965 2.3371 0.3089
H 0.0687 1.3186 2.0829
H 1.1150 -0.0136 -1.4111
C 0.9458 1.8591 -0.4196
C -2.8566 2.0073 -0.3524
H 1.0101 2.4100 -1.3567
C -2.0628 1.4327 1.8589
C -0.0205 -2.4745 0.2569
C 2.3675 -1.6276 0.0331
H 2.1468 -2.6701 -2.4579
C 1.2523 -2.7784 -1.8596
H -0.3855 -1.4961 0.5787
H -3.6801 2.2000 -1.0237
C -0.4776 1.8367 0.0752
N 1.4702 0.5211 -0.6353
H 2.6477 -2.1041 0.9714
H -0.8220 -2.9839 -0.2730
C -1.5385 2.0833 -0.7916
O 2.3310 0.3193 1.4531
H 0.2144 -3.0373 1.1616
H 3.2314 -1.6465 -0.6325
H -2.2810 1.1852 2.8872
C 1.2006 -2.3327 -0.6020
C -3.1043 1.6782 0.9716
H 0.4066 -3.2782 -2.3117
C 2.0558 -0.1768 0.3738
Cl -4.7401 1.5758 1.5316
H -1.3388 2.3420 -1.8239